Isomers of C9H15OP (computed, gas phase, 298.15 K, ±0.2 kcal/mol)

isomer: ΔH relative to the lowest isomer listed (kcal/mol)
CP(C)[C@H]1CCC=C1[C@H]1CO1: 0.2
CP(C)[C@H]1CCC=C1[C@@H]1CO1: 0.0